**Conformers (calculated, isolated molecules, atoms numbered as in the SMILES, hydrogens last, ±0.4 kJ/mol)**

COc1cccc2cc(OC(C)=O)[nH]c12:

| conformer | shape | relative energy (kJ/mol) |
| --- | --- | --- |
| 1 | C1-O2-C3-C4 -1°; C8-C9-O10-C11 179°; C9-O10-C11-C12 -180°; hydrogen bond N14-H···O13 2.05 Å | 0.0 |
| 2 | C1-O2-C3-C4 0°; C8-C9-O10-C11 -1°; C9-O10-C11-C12 -180° | 4.1 |

C#C[C@H](C)CCC(F)(F)F:

| conformer | shape | relative energy (kJ/mol) |
| --- | --- | --- |
| 1 | C2-C3-C5-C6 -60°; C3-C5-C6-C7 -180°; C5-C6-C7-F8 59° | 0.0 |
| 2 | C2-C3-C5-C6 62°; C3-C5-C6-C7 -176°; C5-C6-C7-F8 -59° | 2.7 |
| 3 | C2-C3-C5-C6 -55°; C3-C5-C6-C7 -72°; C5-C6-C7-F8 -174° | 2.8 |
| 4 | C2-C3-C5-C6 -174°; C3-C5-C6-C7 176°; C5-C6-C7-F8 60° | 5.3 |
| 5 | C2-C3-C5-C6 179°; C3-C5-C6-C7 64°; C5-C6-C7-F8 -70° | 7.4 |

C=C[C@H](CC(=O)O)C[C@@H](C=C)C(F)(F)F:

| conformer | shape | relative energy (kJ/mol) |
| --- | --- | --- |
| 1 | C1-C2-C3-C4 -110°; C2-C3-C4-C5 64°; C3-C4-C5-O6 45°; C4-C5-O7-H22 -179°; C2-C3-C8-C9 -177° | 0.0 |
| 2 | C1-C2-C3-C4 -120°; C2-C3-C4-C5 170°; C3-C4-C5-O6 -13°; C4-C5-O7-H22 178°; C2-C3-C8-C9 -58° | 2.0 |
| 3 | C1-C2-C3-C4 -118°; C2-C3-C4-C5 161°; C3-C4-C5-O6 -25°; C4-C5-O7-H22 177°; C2-C3-C8-C9 -157° | 3.1 |
| 4 | C1-C2-C3-C4 -120°; C2-C3-C4-C5 170°; C3-C4-C5-O6 -12°; C4-C5-O7-H22 178°; C2-C3-C8-C9 -58° | 4.7 |
| 5 | C1-C2-C3-C4 -115°; C2-C3-C4-C5 -61°; C3-C4-C5-O6 -1°; C4-C5-O7-H22 -180°; C2-C3-C8-C9 -59° | 5.1 |